# Computed conformers (gas phase, atoms numbered as in the SMILES, hydrogens last, ±0.004 eV)

## C#Cc1cnoc1C(C)C

conformer: shape | ΔE (eV)
- 1: O6-C7-C8-C9 -61° | 0.000
- 2: O6-C7-C8-C9 118° | 0.018

## C#Cc1cnoc1N[C@@H]1CC[C@@]23NCSC[C@H]2CSC[C@@H]13

- 1: O6-C7-N8-C9 30°; C7-N8-C9-C10 -174°; C11 on C12 axial; C21 on C12 equatorial; C18 on C17 equatorial; C11 on C12 axial; N13 on C12 equatorial; C16 on C17 equatorial; C9 on C21 equatorial; hydrogen bond N8-H···N13 2.29 Å | 0.000
- 2: O6-C7-N8-C9 -26°; C7-N8-C9-C10 -72°; C11 on C12 axial; C21 on C12 equatorial; C18 on C17 equatorial; C11 on C12 axial; N13 on C12 equatorial; C16 on C17 equatorial; C9 on C21 equatorial; hydrogen bond N8-H···N13 2.17 Å | 0.029
- 3: O6-C7-N8-C9 160°; C7-N8-C9-C10 -72°; C11 on C12 axial; C21 on C12 equatorial; C18 on C17 equatorial; C11 on C12 axial; N13 on C12 equatorial; C16 on C17 equatorial; C9 on C21 equatorial; hydrogen bond N8-H···N13 2.21 Å | 0.043
- 4: O6-C7-N8-C9 19°; C7-N8-C9-C10 -74°; C11 on C12 axial; C21 on C12 equatorial; C18 on C17 equatorial; C11 on C12 axial; N13 on C12 equatorial; C16 on C17 equatorial; C9 on C21 equatorial | 0.283

## C#Cc1cnoc1N[C@@H]1CC[C@@]23NCSC[C@H]2CSC[C@H]13

- 1: O6-C7-N8-C9 34°; C7-N8-C9-C10 -173°; hydrogen bond N8-H···N13 2.15 Å | 0.000
- 2: O6-C7-N8-C9 30°; C7-N8-C9-C10 -170°; hydrogen bond N8-H···N13 2.17 Å | 0.000
- 3: O6-C7-N8-C9 -162°; C7-N8-C9-C10 -166°; hydrogen bond N8-H···N13 2.20 Å | 0.025
- 4: O6-C7-N8-C9 -25°; C7-N8-C9-C10 -81°; hydrogen bond N8-H···N13 2.12 Å | 0.041
- 5: O6-C7-N8-C9 159°; C7-N8-C9-C10 -81°; hydrogen bond N8-H···N13 2.15 Å | 0.063